Computed acidities of CCCNCC(C)=O (gas phase, 298.15 K, ±0.5 kcal/mol)

ion formed	atom	deprotonation enthalpy (kcal/mol)
[CH2-]C(=O)CNCCC	C	362.8
CCCN[CH-]C(C)=O	C	363.1
CCC[N-]CC(C)=O	N	378.8